## Calculated enthalpies of homolysis (gas phase, 298.15 K, ±0.5 kcal/mol)

### CCC=Cc1ccc(C#N)cc1

| bond | radicals formed | enthalpy of homolysis (kcal/mol) |
| --- | --- | --- |
| C-C | [CH3] (methyl radical) + [CH2]C=Cc1ccc(C#N)cc1 | 70.4 |
| C-C | [CH2]C (ethyl radical) + [CH]=Cc1ccc(C#N)cc1 | 100.8 |
| C-C | [CH]=CCC + N#Cc1cc[c]cc1 | 117.9 |
| C-C | CCC=Cc1cc[c]cc1 + [C]#N | 134.6 |
| C-H | [CH2]CC=Cc1ccc(C#N)cc1 + [H] (hydrogen atom) | 101.7 |
| C-H | C[CH]C=Cc1ccc(C#N)cc1 + [H] (hydrogen atom) | 79.3 |
| C-H | CC[C]=Cc1ccc(C#N)cc1 + [H] (hydrogen atom) | 107.6 |
| C-H | CCC=[C]c1ccc(C#N)cc1 + [H] (hydrogen atom) | 102.9 |
| C-H | CCC=Cc1[c]cc(C#N)cc1 + [H] (hydrogen atom) | 112.5 |
| C-H | CCC=Cc1c[c]c(C#N)cc1 + [H] (hydrogen atom) | 114.3 |

### CCC=Cc1ccncc1

| bond | radicals formed | enthalpy of homolysis (kcal/mol) |
| --- | --- | --- |
| C-C | [CH3] (methyl radical) + [CH2]C=Cc1ccncc1 | 71.0 |
| C-C | [CH2]C (ethyl radical) + [CH]=Cc1ccncc1 | 100.8 |
| C-C | [CH]=CCC + [c]1ccncc1 | 116.7 |
| C-H | [CH2]CC=Cc1ccncc1 + [H] (hydrogen atom) | 101.7 |
| C-H | C[CH]C=Cc1ccncc1 + [H] (hydrogen atom) | 80.9 |
| C-H | CC[C]=Cc1ccncc1 + [H] (hydrogen atom) | 107.7 |
| C-H | CCC=[C]c1ccncc1 + [H] (hydrogen atom) | 103.9 |
| C-H | CCC=Cc1[c]cncc1 + [H] (hydrogen atom) | 112.5 |
| C-H | CCC=Cc1c[c]ncc1 + [H] (hydrogen atom) | 107.4 |

### CN(C)C=CC(=O)O

| bond | radicals formed | enthalpy of homolysis (kcal/mol) |
| --- | --- | --- |
| C-N | [CH3] (methyl radical) + C[N]C=CC(=O)O | 72.7 |
| C-N | C[N]C + [CH]=CC(=O)O | 102.6 |
| C-C | [CH]=CN(C)C + O=[C]O | 111.2 |
| C-O | CN(C)C=C[C]=O + [OH] (hydroxyl radical) | 107.5 |
| C-H | [CH2]N(C)C=CC(=O)O + [H] (hydrogen atom) | 91.1 |
| C-H | CN(C)[C]=CC(=O)O + [H] (hydrogen atom) | 107.2 |
| C-H | CN(C)C=[C]C(=O)O + [H] (hydrogen atom) | 114.5 |
| O-H | CN(C)C=CC([O])=O + [H] (hydrogen atom) | 108.6 |

### CN(C)C=CC(C)(C)C

| bond | radicals formed | enthalpy of homolysis (kcal/mol) |
| --- | --- | --- |
| C-N | [CH3] (methyl radical) + C[N]C=CC(C)(C)C | 67.6 |
| C-N | C[N]C + [CH]=CC(C)(C)C | 94.2 |
| C-C | [CH]=CN(C)C + C[C](C)C (tert-butyl radical) | 97.9 |
| C-C | C[C](C)C=CN(C)C + [CH3] (methyl radical) | 72.0 |
| C-H | [CH2]N(C)C=CC(C)(C)C + [H] (hydrogen atom) | 90.8 |
| C-H | CN(C)[C]=CC(C)(C)C + [H] (hydrogen atom) | 106.1 |
| C-H | CN(C)C=[C]C(C)(C)C + [H] (hydrogen atom) | 109.2 |
| C-H | [CH2]C(C)(C)C=CN(C)C + [H] (hydrogen atom) | 102.0 |

### CN(C)C=CC(F)(F)F

| bond | radicals formed | enthalpy of homolysis (kcal/mol) |
| --- | --- | --- |
| C-N | [CH3] (methyl radical) + C[N]C=CC(F)(F)F | 73.0 |
| C-N | C[N]C + [CH]=CC(F)(F)F | 100.4 |
| C-C | [CH]=CN(C)C + F[C](F)F | 113.3 |
| C-F | CN(C)C=C[C](F)F + [F] (fluorine atom) | 119.1 |
| C-H | [CH2]N(C)C=CC(F)(F)F + [H] (hydrogen atom) | 91.6 |
| C-H | CN(C)[C]=CC(F)(F)F + [H] (hydrogen atom) | 108.2 |
| C-H | CN(C)C=[C]C(F)(F)F + [H] (hydrogen atom) | 115.3 |

### CN(C)C=CC(F)F

| bond | radicals formed | enthalpy of homolysis (kcal/mol) |
| --- | --- | --- |
| C-N | [CH3] (methyl radical) + C[N]C=CC(F)F | 72.1 |
| C-N | C[N]C + [CH]=CC(F)F | 98.8 |
| C-C | [CH]=CN(C)C + F[CH]F | 108.4 |
| C-F | CN(C)C=C[CH]F + [F] (fluorine atom) | 106.7 |
| C-H | [CH2]N(C)C=CC(F)F + [H] (hydrogen atom) | 91.4 |
| C-H | CN(C)[C]=CC(F)F + [H] (hydrogen atom) | 107.1 |
| C-H | CN(C)C=[C]C(F)F + [H] (hydrogen atom) | 113.9 |
| C-H | CN(C)C=C[C](F)F + [H] (hydrogen atom) | 93.2 |

### CN(C)C=CC(N)=O

| bond | radicals formed | enthalpy of homolysis (kcal/mol) |
| --- | --- | --- |
| C-N | [CH3] (methyl radical) + C[N]C=CC(N)=O | 70.9 |
| C-N | C[N]C + [CH]=CC(N)=O | 99.9 |
| C-C | [CH]=CN(C)C + N[C]=O | 104.3 |
| C-N | CN(C)C=C[C]=O + [NH2] (amino radical) | 95.4 |
| C-H | [CH2]N(C)C=CC(N)=O + [H] (hydrogen atom) | 91.0 |
| C-H | CN(C)[C]=CC(N)=O + [H] (hydrogen atom) | 106.5 |
| C-H | CN(C)C=[C]C(N)=O + [H] (hydrogen atom) | 112.3 |
| N-H | CN(C)C=CC([NH])=O + [H] (hydrogen atom) | 109.3 |

### CN(C)C=CC1CCC1

| bond | radicals formed | enthalpy of homolysis (kcal/mol) |
| --- | --- | --- |
| C-N | [CH3] (methyl radical) + C[N]C=CC1CCC1 | 66.8 |
| C-N | C[N]C + [CH]=CC1CCC1 | 95.3 |
| C-C | [CH]=CN(C)C + [CH]1CCC1 | 102.7 |
| C-H | [CH2]N(C)C=CC1CCC1 + [H] (hydrogen atom) | 91.3 |
| C-H | CN(C)[C]=CC1CCC1 + [H] (hydrogen atom) | 106.8 |
| C-H | CN(C)C=[C]C1CCC1 + [H] (hydrogen atom) | 109.6 |
| C-H | CN(C)C=C[C]1CCC1 + [H] (hydrogen atom) | 83.9 |
| C-H | CN(C)C=CC1[CH]CC1 + [H] (hydrogen atom) | 100.5 |
| C-H | CN(C)C=CC1C[CH]C1 + [H] (hydrogen atom) | 100.3 |